## Geometry and vibrations (calculated, isolated molecules, Å, at the energy minimum)

### CC(C)(C)[C@H]1CC[C@H](CN)C[C@@H]1[N+](=O)[O-], C11H22N2O2

Harmonic vibrations (cm^-1): 45, 58, 98, 105, 119, 149, 157, 194, 229, 239, 248, 260, 286, 302, 311, 321, 350, 365, 396, 421, 450, 460, 482, 507, 545, 570, 736, 752, 770, 811, 838, 876, 910, 922, 945, 950, 954, 961, 977, 978, 1012, 1038, 1048, 1061, 1078, 1097, 1118, 1134, 1152, 1170, 1189, 1230, 1255, 1270, 1276, 1289, 1296, 1310, 1328, 1342, 1350, 1358, 1375, 1395, 1400, 1402, 1405, 1410, 1416, 1431, 1438, 1484, 1489, 1493, 1495, 1506, 1509, 1516, 1518, 1523, 1538, 1607, 1661, 2979, 2984, 3012, 3016, 3027, 3029, 3033, 3039, 3043, 3059, 3069, 3100, 3101, 3102, 3107, 3110, 3112, 3118, 3122, 3144, 3507, 3594
Zero-point energy: 208.5 kcal/mol
Entropy at 298.15 K (vibrations below 60 cm^-1 counted as 60): 522.4 J/(mol K)
Rotational constants (GHz): 0.884, 0.416, 0.325

37
CC(C)(C)[C@H]1CC[C@H](CN)C[C@@H]1[N+](=O)[O-] C11H22N2O2
C 0.590 -2.467 -2.015
H 1.434 -1.971 -2.497
C -0.333 2.094 0.088
C 1.035 0.541 1.439
H -2.402 -1.530 -0.553
C -1.605 -2.201 -0.875
H 1.309 0.218 2.443
H -0.389 -1.059 1.182
H 1.541 3.158 1.871
C 0.583 2.857 2.302
H -2.051 -2.947 -1.534
H 0.967 -3.040 -1.172
N 1.503 -1.718 0.710
H 0.170 -3.183 -2.722
O 2.580 -1.492 0.181
H -1.071 2.898 0.106
H -0.067 2.365 4.176
H -1.826 0.598 -0.280
H -1.985 -0.333 -2.781
O 1.216 -2.753 1.296
H -1.219 -2.727 -0.002
H -0.873 1.327 2.009
C 0.463 -0.635 0.655
H -1.095 1.259 -1.727
C -0.876 0.920 -0.718
H -0.101 3.707 2.189
C -0.498 -1.458 -1.625
H 1.002 0.055 -1.286
N 0.815 2.479 3.694
C -1.078 -0.914 -2.937
H 1.316 3.209 4.182
H 1.944 0.883 0.939
H -1.330 -1.749 -3.590
C 0.035 1.683 1.504
H -0.351 -0.289 -3.460
C 0.085 -0.279 -0.788
H 0.561 2.493 -0.405

### CC(C)(C)[C@H]1CC[C@@H](CN)C[C@H]1[N+](=O)[O-], C11H22N2O2

Harmonic vibrations (cm^-1): 47, 62, 72, 99, 135, 150, 197, 214, 230, 244, 247, 266, 275, 299, 309, 337, 344, 368, 379, 392, 443, 452, 492, 527, 584, 634, 739, 749, 770, 807, 838, 850, 870, 926, 946, 951, 953, 955, 964, 966, 992, 1036, 1039, 1056, 1078, 1087, 1113, 1126, 1134, 1168, 1212, 1225, 1232, 1272, 1278, 1302, 1318, 1329, 1339, 1347, 1369, 1377, 1380, 1386, 1394, 1404, 1407, 1411, 1415, 1435, 1438, 1477, 1488, 1490, 1494, 1499, 1503, 1517, 1520, 1521, 1530, 1607, 1661, 2974, 2984, 3001, 3020, 3023, 3029, 3033, 3040, 3066, 3075, 3095, 3095, 3102, 3106, 3111, 3118, 3121, 3130, 3132, 3133, 3507, 3594
Zero-point energy: 208.7 kcal/mol
Entropy at 298.15 K (vibrations below 60 cm^-1 counted as 60): 520.4 J/(mol K)
Rotational constants (GHz): 0.936, 0.447, 0.373

37
CC(C)(C)[C@H]1CC[C@@H](CN)C[C@H]1[N+](=O)[O-] C11H22N2O2
H 0.463 -3.149 -2.673
H 2.257 -0.902 -1.407
C -0.847 -0.849 -2.933
H 0.937 -3.057 -0.983
H -1.860 -1.169 -2.679
C -0.660 0.882 2.128
C 0.194 -2.723 -1.705
N 0.832 1.643 3.897
C 0.136 -1.196 -1.812
H 0.493 -0.746 2.898
H -0.775 -3.133 -1.415
H -1.713 0.881 -1.218
H -1.290 -1.210 -0.242
C -1.456 1.258 0.872
H -0.556 -1.367 -3.848
H 1.691 2.129 4.114
H 1.552 0.376 -2.398
C 1.530 -0.692 -2.191
C 0.468 1.847 2.495
H 0.121 2.025 4.506
H -0.865 0.218 -3.152
C -0.163 -0.561 2.049
H 1.860 -1.204 -3.096
C 0.556 -0.855 0.736
O -0.221 2.423 -2.014
N 0.088 1.799 -1.007
H 0.899 -1.889 0.744
H -2.435 0.778 0.947
H -1.375 0.945 2.955
C -0.914 0.802 -0.488
C -0.377 -0.636 -0.457
H -1.644 2.334 0.838
O 1.142 1.944 -0.405
H 0.154 2.873 2.273
H -1.013 -1.244 2.142
H 1.441 -0.226 0.640
H 1.350 1.652 1.890